**Computed enthalpies of isomers (isolated molecules, 298.15 K, ±0.01 eV)**

C11H22NPS:

isomer: relative enthalpy (eV)
CP(C)[C@H]1CSCC[C@@H]2NCCC[C@@H]12: 0.000
CP(C)[C@H]1CSCC[C@H]2NCCC[C@@H]21: 0.013
CP(C)[C@H]1CSCC[C@H]2NCCC[C@H]21: 0.048
CP(C)[C@H]1CSCC[C@@H]2NCCC[C@H]12: 0.130

C8H17BrSi:

C[Si](C)(C)[C@H]1CC[C@H](Br)C1: 0.000
C[Si](C)(C)[C@H]1CC[C@@H](Br)C1: 0.015